## Conformers (calculated, isolated molecules, atoms numbered as in the SMILES, hydrogens last, machine-learned potential, ±0.4 kJ/mol)

### FC(F)(F)[C@@H]1CCCO[C@H]1CCCc1ccc2ccccc2c1

| conformer | shape | energy above the lowest (kJ/mol) |
| --- | --- | --- |
| 1 | F1-C2-C5-C6 -58°; O9-C10-C11-C12 -158°; C10-C11-C12-C13 -174°; C11-C12-C13-C14 63°; C12-C13-C14-C15 -103°; C2 on C5 axial; C11 on C10 axial | 0.0 |
| 2 | F1-C2-C5-C6 64°; O9-C10-C11-C12 -52°; C10-C11-C12-C13 180°; C11-C12-C13-C14 178°; C12-C13-C14-C15 -84°; C2 on C5 axial; C11 on C10 axial | 0.4 |
| 3 | F1-C2-C5-C6 -172°; O9-C10-C11-C12 -75°; C10-C11-C12-C13 59°; C11-C12-C13-C14 56°; C12-C13-C14-C15 -143°; C2 on C5 axial; C11 on C10 axial | 2.0 |
| 4 | F1-C2-C5-C6 -55°; O9-C10-C11-C12 -168°; C10-C11-C12-C13 58°; C11-C12-C13-C14 59°; C12-C13-C14-C15 70°; C2 on C5 axial; C11 on C10 axial | 2.2 |
| 5 | F1-C2-C5-C6 -176°; O9-C10-C11-C12 -163°; C10-C11-C12-C13 175°; C11-C12-C13-C14 177°; C12-C13-C14-C15 75°; C2 on C5 axial; C11 on C10 axial | 3.0 |

### FC(F)(F)[C@@H]1CCCO[C@H]2CNCN[C@@H]21

| conformer | shape | energy above the lowest (kJ/mol) |
| --- | --- | --- |
| 1 | F1-C2-C5-C6 53°; O9 on C10 equatorial; C5 on C15 equatorial | 0.0 |
| 2 | F1-C2-C5-C6 -67°; O9 on C10 equatorial; C5 on C15 equatorial | 10.7 |
| 3 | F1-C2-C5-C6 -158° | 15.4 |
| 4 | F1-C2-C5-C6 -64° | 21.6 |
| 5 | F1-C2-C5-C6 -175° | 23.0 |

### FC(F)(F)[C@@H]1CCCOCC1

| conformer | shape | energy above the lowest (kJ/mol) |
| --- | --- | --- |
| 1 | F1-C2-C5-C6 -178° | 0.0 |
| 2 | F1-C2-C5-C6 -180° | 2.0 |
| 3 | F1-C2-C5-C6 78° | 7.3 |